Computed bonds broken and formed (isolated molecules, 298.15 K, bond dissociation enthalpies in kJ/mol, from a machine-learned potential, ±2 kJ/mol):

CC(C)C1C=C1 + water (O) → OC1C=C1 + propane (CCC)
Broken: C-C in CC(C)C1C=C1 370.9, O-H in water (O) 496.4
Formed: C-O in OC1C=C1 416.1, C-H in propane (CCC) 411.8
ΔH = 867.3 - 827.9 = 39.4 kJ/mol

CNC(O)C(C)C1CC1 + chlorine (ClCl) → CNC(O)C(C)(Cl)C1CC1 + hydrogen chloride (Cl)
Broken: C-H in CNC(O)C(C)C1CC1 404.8, Cl-Cl in chlorine (ClCl) 242.0
Formed: C-Cl in CNC(O)C(C)(Cl)C1CC1 352.9, H-Cl in hydrogen chloride (Cl) 431.1
ΔH = 646.8 - 784.0 = -137.2 kJ/mol

COCCN(C)[N+](=O)[O-] + water (O) → COCCO + CN[N+](=O)[O-]
Broken: C-N in COCCN(C)[N+](=O)[O-] 363.0, O-H in water (O) 496.4
Formed: C-O in COCCO 402.3, N-H in CN[N+](=O)[O-] 419.1
ΔH = 859.4 - 821.4 = 38.0 kJ/mol

CC(N)Cl + hydrogen chloride (Cl) → NC(Cl)Cl + methane (C)
Broken: C-C in CC(N)Cl 369.1, Cl-H in hydrogen chloride (Cl) 431.1
Formed: C-Cl in NC(Cl)Cl 322.4, C-H in methane (C) 438.0
ΔH = 800.2 - 760.4 = 39.8 kJ/mol